## Bond strengths of CCOC1CCC2CCNC2C1 (calculated, isolated molecules, 298.15 K, ±0.5 kcal/mol)

{"bond": "C-H", "radicals_formed": "[CH2]COC1CCC2CCNC2C1 + [H]", "bond_dissociation_enthalpy_kcal_per_mol": 101.8}
{"bond": "C-H", "radicals_formed": "CCOC1[CH]C2NCCC2CC1 + [H]", "bond_dissociation_enthalpy_kcal_per_mol": 100.7}
{"bond": "C-H", "radicals_formed": "CCOC1[CH]CC2CCNC2C1 + [H]", "bond_dissociation_enthalpy_kcal_per_mol": 100.5}
{"bond": "C-H", "radicals_formed": "CCOC1C[CH]C2CCNC2C1 + [H]", "bond_dissociation_enthalpy_kcal_per_mol": 98.8}
{"bond": "C-H", "radicals_formed": "CCOC1CCC2[CH]CNC2C1 + [H]", "bond_dissociation_enthalpy_kcal_per_mol": 97.3}
{"bond": "C-H", "radicals_formed": "CCOC1CC[C]2CCNC2C1 + [H]", "bond_dissociation_enthalpy_kcal_per_mol": 95.8}
{"bond": "C-H", "radicals_formed": "CCO[C]1CCC2CCNC2C1 + [H]", "bond_dissociation_enthalpy_kcal_per_mol": 95.1}
{"bond": "C-H", "radicals_formed": "C[CH]OC1CCC2CCNC2C1 + [H]", "bond_dissociation_enthalpy_kcal_per_mol": 94.9}
{"bond": "N-H", "radicals_formed": "CCOC1CCC2CC[N]C2C1 + [H]", "bond_dissociation_enthalpy_kcal_per_mol": 91.7}
{"bond": "C-H", "radicals_formed": "CCOC1CCC2C[CH]NC2C1 + [H]", "bond_dissociation_enthalpy_kcal_per_mol": 91.2}
{"bond": "C-H", "radicals_formed": "CCOC1CCC2CCN[C]2C1 + [H]", "bond_dissociation_enthalpy_kcal_per_mol": 90.8}
{"bond": "C-C", "radicals_formed": "[CH3] + [CH2]OC1CCC2CCNC2C1", "bond_dissociation_enthalpy_kcal_per_mol": 87.3}
{"bond": "C-O", "radicals_formed": "CC[O] + [CH]1CCC2CCNC2C1", "bond_dissociation_enthalpy_kcal_per_mol": 87.1}
{"bond": "C-O", "radicals_formed": "[CH2]C + [O]C1CCC2CCNC2C1", "bond_dissociation_enthalpy_kcal_per_mol": 86.3}